**Electron affinities of radicals, calculated (isolated molecules, 298.15 K, from a machine-learned potential, ±0.5 kcal/mol)**

| radical | anion | electron affinity (kcal/mol) |
| --- | --- | --- |
| [C]#CN1CCC(F)C1 | [C-]#CN1CCC(F)C1 | 47.2 |
| [CH2]C(=O)C1CCCC([N+](=O)[O-])C1 | [CH2-]C(=O)C1CCCC([N+](=O)[O-])C1 | 54.3 |
| CC(=O)[C]1CCCC([N+](=O)[O-])C1 | CC(=O)[C-]1CCCC([N+](=O)[O-])C1 | 47.3 |
| C=CC([O])c1ccc(C#N)cc1 | C=CC([O-])c1ccc(C#N)cc1 | 65.7 |
| CSCCc1cccc([S])c1 | CSCCc1cccc([S-])c1 | 57.6 |